**Bonds broken and formed (computed, isolated molecules, 298.15 K, bond dissociation enthalpies in kcal/mol, from a machine-learned potential, ±0.5 kcal/mol)**

C#CCNC(=O)CCO + F → O=C(CCO)NCF + C#C; broken C-C in C#CCNC(=O)CCO 116.4, F-H in F 136.3; formed C-F in O=C(CCO)NCF 109.2, C-H in C#C 133.2; ΔH 252.7 - 242.4 = 10.3 kcal/mol

C#CCNC(=O)CSC + N → C#CCNC(N)=O + CSC; broken C-C in C#CCNC(=O)CSC 81.9, N-H in N 107.2; formed C-N in C#CCNC(N)=O 97.0, C-H in CSC 93.5; ΔH 189.1 - 190.5 = -1.4 kcal/mol